Conformers of CC(=O)Nc1ccc([C@@H](C#C[C@@H]2C[C@@H]2F)P(C)C)c(N)c1 (computed, isolated molecules, atoms numbered as in the SMILES, hydrogens last, from a machine-learned potential, ±0.4 kJ/mol):

conformer: shape | energy above the lowest (kJ/mol)
1: C1-C2-N4-C5 -176°; C2-N4-C5-C6 177°; C7-C8-C9-C10 -19°; C8-C9-P16-C17 -73°; C8-C19-N20-H39 172° | 0.0
2: C1-C2-N4-C5 176°; C2-N4-C5-C6 1°; C7-C8-C9-C10 -18°; C8-C9-P16-C17 -175°; C8-C19-N20-H39 171° | 0.5
3: C1-C2-N4-C5 -178°; C2-N4-C5-C6 178°; C7-C8-C9-C10 124°; C8-C9-P16-C17 168°; C8-C19-N20-H39 -28° | 6.2
4: C1-C2-N4-C5 -178°; C2-N4-C5-C6 2°; C7-C8-C9-C10 126°; C8-C9-P16-C17 68°; C8-C19-N20-H39 -27° | 8.9
5: C1-C2-N4-C5 179°; C2-N4-C5-C6 179°; C7-C8-C9-C10 -53°; C8-C9-P16-C17 170°; C8-C19-N20-H39 -40° | 11.3